Conformers (calculated, isolated molecules, atoms numbered as in the SMILES, hydrogens last, ±0.4 kJ/mol)

**O=C(CCl)CCC(=O)c1ccccc1**

conformer: shape | relative energy (kJ/mol)
1: O1-C2-C3-Cl4 132°; O1-C2-C5-C6 38°; C2-C5-C6-C7 63°; C5-C6-C7-O8 -1°; C6-C7-C9-C10 180° | 0.0
2: O1-C2-C3-Cl4 6°; O1-C2-C5-C6 39°; C2-C5-C6-C7 66°; C5-C6-C7-O8 -2°; C6-C7-C9-C10 -179° | 4.8
3: O1-C2-C3-Cl4 -114°; O1-C2-C5-C6 9°; C2-C5-C6-C7 -175°; C5-C6-C7-O8 1°; C6-C7-C9-C10 179° | 9.4

**O=C(CF)CCC(=O)CCO**

1: O1-C2-C3-F4 -172°; O1-C2-C5-C6 -4°; C2-C5-C6-C7 -65°; C5-C6-C7-O8 -24°; C6-C7-C9-C10 177°; hydrogen bond O11-H···O8 2.19 Å | 0.0
2: O1-C2-C3-F4 -9°; O1-C2-C5-C6 -20°; C2-C5-C6-C7 -60°; C5-C6-C7-O8 -18°; C6-C7-C9-C10 -92°; hydrogen bond O11-H···O1 1.99 Å | 3.4
3: O1-C2-C3-F4 -7°; O1-C2-C5-C6 -36°; C2-C5-C6-C7 -65°; C5-C6-C7-O8 -3°; C6-C7-C9-C10 -178°; hydrogen bond O11-H···O8 2.20 Å | 6.7
4: O1-C2-C3-F4 167°; O1-C2-C5-C6 12°; C2-C5-C6-C7 65°; C5-C6-C7-O8 15°; C6-C7-C9-C10 -49° | 11.7
5: O1-C2-C3-F4 -170°; O1-C2-C5-C6 -9°; C2-C5-C6-C7 -65°; C5-C6-C7-O8 -18°; C6-C7-C9-C10 176° | 13.1

**O=C(CF)CCC(=O)c1ccc(C(F)(F)F)cc1**

1: O1-C2-C3-F4 164°; O1-C2-C5-C6 20°; C2-C5-C6-C7 67°; C5-C6-C7-O8 2°; C6-C7-C9-C10 -180° | 0.0
2: O1-C2-C3-F4 -172°; O1-C2-C5-C6 -4°; C2-C5-C6-C7 -66°; C5-C6-C7-O8 -35°; C6-C7-C9-C10 151° | 4.1
3: O1-C2-C3-F4 -172°; O1-C2-C5-C6 -2°; C2-C5-C6-C7 -66°; C5-C6-C7-O8 -36°; C6-C7-C9-C10 -30° | 4.2
4: O1-C2-C3-F4 -176°; O1-C2-C5-C6 2°; C2-C5-C6-C7 -177°; C5-C6-C7-O8 1°; C6-C7-C9-C10 -178° | 4.7
5: O1-C2-C3-F4 6°; O1-C2-C5-C6 38°; C2-C5-C6-C7 66°; C5-C6-C7-O8 0°; C6-C7-C9-C10 4° | 5.5

**O=C(CO)CCC(=O)CCO**

1: O1-C2-C3-O4 -7°; C2-C3-O4-H14 9°; O1-C2-C5-C6 -18°; C2-C5-C6-C7 -61°; C5-C6-C7-O8 -18°; hydrogen bond O4-H···O1 2.05 Å; hydrogen bond O11-H···O1 1.99 Å | 0.0
2: O1-C2-C3-O4 -5°; C2-C3-O4-H14 6°; O1-C2-C5-C6 -18°; C2-C5-C6-C7 -63°; C5-C6-C7-O8 -16°; hydrogen bond O4-H···O1 2.04 Å; hydrogen bond O11-H···O8 2.20 Å | 2.8
3: O1-C2-C3-O4 2°; C2-C3-O4-H14 -3°; O1-C2-C5-C6 -1°; C2-C5-C6-C7 66°; C5-C6-C7-O8 33°; hydrogen bond O4-H···O1 2.03 Å; hydrogen bond O11-H···O8 2.21 Å | 3.5
4: O1-C2-C3-O4 -5°; C2-C3-O4-H14 6°; O1-C2-C5-C6 -35°; C2-C5-C6-C7 -65°; C5-C6-C7-O8 1°; hydrogen bond O4-H···O1 2.04 Å | 10.1
5: O1-C2-C3-O4 -5°; C2-C3-O4-H14 6°; O1-C2-C5-C6 -19°; C2-C5-C6-C7 -64°; C5-C6-C7-O8 -15°; hydrogen bond O4-H···O1 2.04 Å | 16.7

**O=C(CO)CCC(=O)CCl**

1: O1-C2-C3-O4 -6°; C2-C3-O4-H13 8°; O1-C2-C5-C6 -22°; C2-C5-C6-C7 -62°; C5-C6-C7-O8 -13°; hydrogen bond O4-H···O1 2.04 Å | 0.0
2: O1-C2-C3-O4 -5°; C2-C3-O4-H13 6°; O1-C2-C5-C6 -10°; C2-C5-C6-C7 -63°; C5-C6-C7-O8 -22°; hydrogen bond O4-H···O1 2.04 Å | 0.0
3: O1-C2-C3-O4 -2°; C2-C3-O4-H13 2°; O1-C2-C5-C6 -6°; C2-C5-C6-C7 174°; C5-C6-C7-O8 -9°; hydrogen bond O4-H···O1 2.02 Å | 8.8
4: O1-C2-C3-O4 -154°; C2-C3-O4-H13 55°; O1-C2-C5-C6 50°; C2-C5-C6-C7 62°; C5-C6-C7-O8 -3°; hydrogen bond O4-H···O8 2.12 Å | 9.0

**O=C(Cl)CCC(=O)B(O)O**

1: O1-C2-C4-C5 143°; C2-C4-C5-C6 -57°; C4-C5-C6-O7 2°; C5-C6-B8-O9 2°; C6-B8-O9-H15 180° | 0.0
2: O1-C2-C4-C5 9°; C2-C4-C5-C6 -52°; C4-C5-C6-O7 152°; C5-C6-B8-O9 -3°; C6-B8-O9-H15 180°; hydrogen bond O10-H···O7 2.22 Å | 2.0
3: O1-C2-C4-C5 -112°; C2-C4-C5-C6 -179°; C4-C5-C6-O7 -115°; C5-C6-B8-O9 -1°; C6-B8-O9-H15 179°; hydrogen bond O10-H···O7 2.28 Å | 7.5